**Geometry and vibrations, calculated (isolated molecules, Å, at the energy minimum)**

C=Cc1nccc(C)c1NC(=O)[C@](N)(F)S(N)(=O)=O, C10H13FN4O3S:

32
C=Cc1nccc(C)c1NC(=O)[C@](N)(F)S(N)(=O)=O C10H13FN4O3S
C -1.1869 -2.6070 0.9581
F -1.8175 2.2107 0.7349
C 0.7207 0.4887 -2.5197
N 0.8898 -1.9007 -2.7535
S 0.5053 3.0608 1.3891
H -1.3094 0.7197 -0.5908
C -0.2274 -1.0693 -0.8084
C 0.4547 -0.8686 -2.0166
H -1.4547 -3.6570 1.0445
C -0.2504 0.4414 1.0989
N 1.7462 2.5584 2.2971
H -0.5658 -2.3288 1.8090
H 1.0505 -3.9366 -2.9105
O 0.9018 2.9968 0.0234
N -1.1738 1.7579 2.9391
N -0.7296 0.0585 -0.1009
H 0.5838 1.3136 -1.8326
O -0.0174 4.2426 1.9870
H 2.0912 1.6515 2.0056
O 0.5730 -0.1668 1.7579
H 1.3401 1.7380 -4.0911
C 1.1418 0.7281 -3.7646
C 0.0329 -3.4057 -1.0949
H 1.5130 2.5690 3.2809
H -2.0979 -2.0102 1.0035
H -1.7758 0.9840 3.1749
C 0.6803 -3.1285 -2.2925
C -0.7979 1.7876 1.5957
H -0.1053 -4.4293 -0.7756
H 1.2980 -0.0835 -4.4601
C -0.4518 -2.3584 -0.3218
H -1.5617 2.6431 3.2338

Harmonic vibrations (cm^-1): 21, 41, 60, 64, 80, 90, 131, 144, 169, 181, 206, 218, 234, 256, 264, 299, 314, 325, 338, 369, 381, 400, 446, 467, 494, 508, 516, 533, 538, 562, 581, 593, 630, 670, 689, 735, 743, 752, 804, 839, 844, 889, 908, 928, 965, 969, 988, 1027, 1031, 1039, 1050, 1067, 1122, 1124, 1206, 1210, 1253, 1269, 1286, 1304, 1311, 1344, 1350, 1410, 1418, 1430, 1465, 1487, 1502, 1508, 1557, 1614, 1615, 1633, 1650, 1678, 1750, 3043, 3113, 3138, 3159, 3171, 3187, 3197, 3258, 3515, 3533, 3617, 3621, 3638
Zero-point energy: 151.6 kcal/mol
Entropy at 298.15 K (vibrations below 60 cm^-1 counted as 60): 585.6 J/(mol K)
Rotational constants (GHz): 0.633, 0.238, 0.198

Cc1ccc([C@H]2COC(=O)[C@@H]2N)cc1, C11H13NO2:

27
Cc1ccc([C@H]2COC(=O)[C@@H]2N)cc1 C11H13NO2
C 0.1146 1.6471 -1.7591
H -1.3420 1.8717 -0.2428
H 1.9281 -0.0303 0.0460
H -2.1644 -2.2620 1.6559
C 1.0208 -0.5080 0.3948
C 0.0354 -3.8403 1.9385
C -0.0455 -2.4437 1.3908
H 1.0654 1.1110 -1.8970
C 1.0963 -1.7867 0.9312
C -1.2644 -1.7761 1.3017
C 0.5938 2.5898 0.3420
C 0.4545 3.1216 -1.8762
N -0.9057 1.2860 -2.7153
H -0.7373 1.7814 -3.5828
H -0.0863 -4.5752 1.1420
H 0.9991 -4.0215 2.4108
C -0.2027 0.1589 0.3036
H 0.1614 3.0487 1.2258
H -2.3009 0.0041 0.7036
H -0.8853 0.2953 -2.9099
H 2.0568 -2.2819 0.9958
H 1.5801 2.1946 0.5864
H -0.7460 -4.0185 2.6747
O 0.7464 3.6189 -0.6549
C -0.3059 1.5319 -0.2963
O 0.4761 3.7777 -2.8759
C -1.3423 -0.4945 0.7664

Harmonic vibrations (cm^-1): 17, 38, 63, 68, 152, 162, 222, 223, 270, 301, 328, 353, 398, 415, 504, 552, 562, 578, 646, 656, 718, 732, 791, 826, 848, 853, 856, 905, 945, 963, 985, 1009, 1040, 1059, 1065, 1080, 1098, 1135, 1153, 1195, 1205, 1214, 1234, 1243, 1248, 1275, 1314, 1335, 1353, 1380, 1401, 1418, 1419, 1454, 1497, 1502, 1529, 1557, 1623, 1647, 1666, 1851, 2962, 3040, 3060, 3069, 3108, 3130, 3142, 3163, 3170, 3181, 3187, 3504, 3599
Zero-point energy: 140.7 kcal/mol
Entropy at 298.15 K (vibrations below 60 cm^-1 counted as 60): 473.3 J/(mol K)
Rotational constants (GHz): 1.943, 0.336, 0.322

O=C[C@]1(Nc2cnns2)CNCC[C@@H]1CB(O)O, C9H15BN4O3S:

33
O=C[C@]1(Nc2cnns2)CNCC[C@@H]1CB(O)O C9H15BN4O3S
H -1.1029 3.4752 1.2100
B 0.4635 2.3820 0.8580
C 1.6371 -0.9274 1.0978
N 0.5142 -2.6130 -1.2819
H -0.4777 0.5886 -1.0807
H 1.3364 2.2355 -1.1279
H 2.2944 -0.5129 -1.6892
C -1.8826 0.1810 1.2388
H 2.2581 1.3276 0.0476
N -3.9603 0.6245 0.3475
H 1.1258 -2.0872 -3.1965
C -0.1798 -2.0949 -0.1219
S -2.7702 0.9464 2.4858
H 1.2384 0.3831 -2.7628
N -4.1677 1.1077 1.5121
C 0.5902 -1.6384 -2.3612
O 0.8513 2.4684 2.1668
H 1.6045 1.9137 2.3772
C 1.2436 -0.3306 -1.9363
H 1.4375 -2.9477 -1.0422
H 2.3951 -1.4740 0.5161
C 1.2380 1.5750 -0.2623
C -2.7213 0.1011 0.1435
C 0.5234 0.3037 -0.7461
H -1.2347 -1.9916 -0.3764
H -2.4951 -0.3141 -0.8224
H -0.4310 -1.4447 -2.7016
C 0.3097 -0.7186 0.4072
O 1.8920 -0.5274 2.2111
H -0.1274 -2.8214 0.6901
N -0.5925 -0.2181 1.4221
H -0.1549 -0.0040 2.3041
O -0.6550 3.0521 0.4735

Harmonic vibrations (cm^-1): 32, 47, 75, 83, 86, 106, 124, 137, 177, 208, 238, 243, 259, 285, 310, 340, 360, 366, 419, 448, 458, 466, 506, 532, 548, 572, 579, 600, 630, 643, 655, 672, 746, 755, 794, 808, 847, 853, 855, 883, 908, 951, 964, 1007, 1026, 1031, 1042, 1073, 1078, 1116, 1136, 1145, 1173, 1185, 1198, 1213, 1240, 1255, 1295, 1321, 1334, 1352, 1354, 1363, 1380, 1387, 1397, 1405, 1420, 1436, 1474, 1486, 1492, 1499, 1502, 1524, 1559, 1761, 2980, 3015, 3019, 3028, 3047, 3056, 3067, 3075, 3099, 3105, 3258, 3536, 3591, 3846, 3864
Zero-point energy: 164.1 kcal/mol
Entropy at 298.15 K (vibrations below 60 cm^-1 counted as 60): 555.0 J/(mol K)
Rotational constants (GHz): 0.540, 0.332, 0.276